Computed deprotonation enthalpy by substituent (isolated molecules, 298.15 K, from a machine-learned potential, ±1.9 kJ/mol)

substituent: molecule | product | deprotonation enthalpy (kJ/mol)
- cyano: CS(=O)(=O)CCCC#N | CS(=O)(=O)[CH-]CCC#N | 1493.3
- cyanomethyl: CS(=O)(=O)CCCCC#N | CS(=O)(=O)[CH-]CCCC#N | 1498.3
- trifluoromethyl: CS(=O)(=O)CCCC(F)(F)F | CS(=O)(=O)[CH-]CCC(F)(F)F | 1504.5
- chloro: CS(=O)(=O)CCCCl | CS(=O)(=O)[CH-]CCCl | 1504.9
- hydroxymethyl: CS(=O)(=O)CCCCO | CS(=O)(=O)[CH-]CCCO | 1506.2
- mercapto: CS(=O)(=O)CCCS | CS(=O)(=O)[CH-]CCS | 1520.1
- acetamido: CC(=O)NCCCS(C)(=O)=O | CC(=O)NCC[CH-]S(C)(=O)=O | 1520.1
- aminomethyl: CS(=O)(=O)CCCCN | CS(=O)(=O)[CH-]CCCN | 1522.2
- methoxy: COCCCS(C)(=O)=O | COCC[CH-]S(C)(=O)=O | 1532.9
- dimethylamino: CN(C)CCCS(C)(=O)=O | CN(C)CC[CH-]S(C)(=O)=O | 1541.6
- tert-butyl: CC(C)(C)CCCS(C)(=O)=O | CC(C)(C)CC[CH-]S(C)(=O)=O | 1542.4
- H: CCCS(C)(=O)=O | CC[CH-]S(C)(=O)=O | 1545.4